Proton affinities (computed, gas phase, 298.15 K, from a machine-learned potential, ±1.9 kJ/mol):

**CC#CCC(=O)C(O)c1ccc(C)cc1**

| ion formed | atom | proton affinity (kJ/mol) |
| --- | --- | --- |
| CC#CCC(=[OH+])C(O)c1ccc(C)cc1 | O | 858 |
| CC#CCC(=O)C([OH2+])c1ccc(C)cc1 | O | 843 |

**CC(=O)C(N)O**

| ion formed | atom | proton affinity (kJ/mol) |
| --- | --- | --- |
| CC(=O)C([NH3+])O | N | 882 |
| CC(=[OH+])C(N)O | O | 829 |
| CC(=O)C(N)[OH2+] | O | 819 |

**CC(=O)C(O)B(O)O**

| ion formed | atom | proton affinity (kJ/mol) |
| --- | --- | --- |
| CC(=[OH+])C(O)B(O)O | O | 849 |
| CC(=O)C([OH2+])B(O)O | O | 826 |

**CC(=O)C(O)C#N**

| ion formed | atom | proton affinity (kJ/mol) |
| --- | --- | --- |
| CC(=[OH+])C(O)C#N | O | 765 |
| CC(=O)C(O)C#[NH+] | N | 760 |

**CC(=O)C(O)C(=O)O**

| ion formed | atom | proton affinity (kJ/mol) |
| --- | --- | --- |
| CC(=[OH+])C(O)C(=O)O | O | 814 |
| CC(=O)C(O)C(O)=[OH+] | O | 807 |
| CC(=O)C([OH2+])C(=O)O | O | 792 |

**CC(=O)C(O)C(C)(C)C**

| ion formed | atom | proton affinity (kJ/mol) |
| --- | --- | --- |
| CC(=[OH+])C(O)C(C)(C)C | O | 852 |

**CC(=O)C(O)C(C)C**

| ion formed | atom | proton affinity (kJ/mol) |
| --- | --- | --- |
| CC(=[OH+])C(O)C(C)C | O | 839 |

**CC(=O)C(O)C1CC1**

| ion formed | atom | proton affinity (kJ/mol) |
| --- | --- | --- |
| CC(=O)C([OH2+])C1CC1 | O | 828 |
| CC(=[OH+])C(O)C1CC1 | O | 816 |